Distorted molecules, computed positions (Å) and forces (kJ/mol/Å, ±0.9). Atoms in the order of the SMILES, hydrogens last

C=C[C@H](CCO)C[C@H](C=C)C(=C)C

Energy above the relaxed shape: 165.6 kJ/mol

atom	x (Å)	y (Å)	z (Å)	Fx (kJ/mol/Å)	Fy (kJ/mol/Å)	Fz (kJ/mol/Å)
C1	0.843	-2.250	2.639	339.8	25.8	57.0
C2	1.289	-1.543	1.617	6.1	69.9	-53.3
C3	0.414	-1.008	0.510	-81.1	-108.7	17.4
C4	0.722	-1.656	-0.855	-90.7	-189.1	176.8
C5	2.014	-1.381	-1.428	367.1	425.2	-77.3
O6	2.313	-2.043	-2.649	-33.5	76.6	34.1
C7	0.474	0.484	0.434	23.6	264.1	195.9
C8	-0.459	1.182	-0.574	72.5	-167.4	-143.0
C9	-0.321	2.691	-0.578	-214.2	-227.3	-335.5
C10	0.367	3.456	0.187	108.7	-114.2	161.1
C11	-1.936	0.774	-0.443	223.6	182.0	457.3
C12	-2.592	0.167	-1.352	-94.7	-37.5	-81.9
C13	-2.539	1.100	0.965	43.1	-410.2	-145.1
H14	1.499	-2.604	3.438	-1.2	24.0	-34.6
H15	-0.112	-2.507	2.751	-364.9	-89.8	18.0
H16	2.325	-1.244	1.596	29.8	-5.5	-7.1
H17	-0.629	-1.337	0.784	75.9	41.8	-38.5
H18	0.683	-2.748	-0.690	-10.0	13.2	5.1
H19	-0.073	-1.470	-1.518	-86.8	47.8	-97.5
H20	2.164	-0.184	-1.654	-63.6	-267.2	16.3
H21	2.875	-1.503	-0.712	-86.1	-38.8	-35.2
H22	2.163	-2.954	-2.454	-4.8	-100.5	-12.7
H23	0.172	0.934	1.465	68.6	-85.1	-131.6
H24	1.548	0.858	0.264	-142.0	-57.3	14.3
H25	-0.122	0.698	-1.583	-54.8	139.9	112.4
H26	-0.883	3.079	-1.444	17.0	27.5	57.8
H27	0.940	3.007	0.955	53.1	-2.7	78.2
H28	0.375	4.460	0.064	12.6	279.2	-25.8
H29	-2.141	0.021	-2.258	79.4	-64.2	-223.4
H30	-3.591	-0.059	-1.209	-170.9	-59.4	5.7
H31	-2.366	2.087	1.114	18.7	286.2	92.9
H32	-2.025	0.462	1.749	-52.5	85.8	-78.6
H33	-3.595	0.814	0.942	12.0	35.6	20.7

C=C(CO/C=C\CO)NC(C)=O

Energy above the relaxed shape: 543.2 kJ/mol

atom	x (Å)	y (Å)	z (Å)	Fx (kJ/mol/Å)	Fy (kJ/mol/Å)	Fz (kJ/mol/Å)
C1	2.788	-0.667	0.981	-39.4	-525.5	22.0
C2	1.807	-0.172	0.379	-570.3	423.3	-484.9
C3	1.727	1.430	0.082	-182.2	-789.4	-830.5
O4	0.449	1.770	-0.067	-282.6	173.9	31.6
C5	-0.313	1.731	1.064	17.7	-4.2	-66.0
C6	-1.626	1.634	1.035	-173.3	75.6	513.9
C7	-2.417	1.439	-0.135	-50.2	1173.7	90.1
O8	-2.163	0.380	-0.675	246.2	-1034.8	-311.5
N9	0.694	-0.839	-0.361	5.0	153.3	16.1
C10	0.595	-2.186	-0.511	455.2	-240.9	500.6
C11	-0.577	-2.590	-1.140	-423.8	-275.4	-209.7
O12	1.357	-3.142	0.079	-240.4	463.0	-262.2
H13	3.364	-0.101	1.516	342.6	290.7	253.3
H14	2.723	-1.720	1.107	68.4	-79.9	16.9
H15	2.332	1.763	0.694	488.9	440.2	612.7
H16	2.180	1.501	-1.008	-63.4	12.9	213.0
H17	0.215	1.733	1.971	68.5	19.3	103.3
H18	-2.180	1.711	2.103	145.8	-30.8	-248.3
H19	-1.957	2.300	-0.916	-113.4	-77.6	161.2
H20	-3.473	1.690	-0.135	-35.8	15.4	93.6
H21	-2.561	0.521	-1.481	-92.3	-112.3	-320.9
H22	-0.220	-0.236	-0.725	329.7	-179.0	139.3
H23	-0.443	-2.559	-2.257	-51.5	32.1	87.0
H24	-1.516	-2.039	-0.760	147.0	-65.6	-92.1
H25	-0.712	-3.697	-0.910	3.6	142.1	-28.8

CC(=O)NC(=S)CS

Energy above the relaxed shape: 25.2 kJ/mol

atom	x (Å)	y (Å)	z (Å)	Fx (kJ/mol/Å)	Fy (kJ/mol/Å)	Fz (kJ/mol/Å)
C1	-2.036	-0.722	1.374	90.9	-42.6	-37.6
C2	-0.634	-0.602	0.774	209.7	-163.6	221.7
O3	0.394	-1.017	1.383	-274.1	126.4	-175.6
N4	-0.618	-0.047	-0.486	44.6	-10.1	25.8
C5	0.449	0.269	-1.273	47.3	64.7	-110.6
S6	0.207	0.935	-2.791	6.1	-54.2	113.7
C7	1.846	0.088	-0.725	22.0	95.8	-192.7
S8	2.214	1.373	0.478	1.9	63.2	-7.4
H9	-2.392	0.292	1.542	-23.3	-12.7	26.2
H10	-1.953	-1.336	2.290	-18.8	59.0	-49.2
H11	-2.677	-1.223	0.635	-0.1	16.5	30.0
H12	-1.497	0.179	-0.890	-61.7	16.8	-26.3
H13	2.540	0.222	-1.602	-66.3	-40.8	100.3
H14	1.953	-0.848	-0.241	22.7	-75.7	40.6
H15	2.257	2.376	-0.444	-0.7	-42.6	41.0

O=C(O)/C(=C\O)C1CC1

Energy above the relaxed shape: 31.1 kJ/mol

atom	x (Å)	y (Å)	z (Å)	Fx (kJ/mol/Å)	Fy (kJ/mol/Å)	Fz (kJ/mol/Å)
O1	-1.964	1.526	1.332	5.6	-3.6	0.6
C2	-0.894	1.329	0.767	1.3	7.6	-1.7
O3	-0.162	2.353	0.303	0.9	-4.6	-0.9
C4	-0.300	0.019	0.548	-128.9	-27.0	14.2
C5	-0.964	-1.058	1.033	-17.9	0.8	4.2
O6	-2.126	-1.039	1.673	4.5	-2.0	10.2
C7	0.915	-0.147	-0.211	414.4	222.9	270.3
C8	1.294	-1.311	-1.007	-39.4	-104.3	-56.8
C9	1.054	0.022	-1.657	-55.6	4.5	-110.3
H10	-0.658	3.152	0.522	-0.7	1.3	-0.5
H11	-0.557	-2.053	0.918	-2.1	0.3	-3.1
H12	-2.399	-0.097	1.726	-0.4	-0.2	-0.6
H13	1.848	0.317	0.363	-186.3	-89.7	-109.6
H14	0.522	-2.059	-1.113	6.3	-11.6	-26.6
H15	2.301	-1.699	-0.993	-3.0	8.0	19.5
H16	1.894	0.543	-2.088	-3.1	9.3	19.0
H17	0.114	0.159	-2.169	4.8	-11.5	-28.0